Computed proton affinities (gas phase, 298.15 K, machine-learned potential, ±2 kJ/mol)

CN(C)C1COCN1

ion formed,atom,proton affinity (kJ/mol)
C[NH+](C)C1COCN1,N,961
CN(C)C1COC[NH2+]1,N,924

O=C(O)CC=CC(O)[SiH3]

ion formed,atom,proton affinity (kJ/mol)
OC(=[OH+])CC=CC(O)[SiH3],O,877
O=C(O)CC=CC([OH2+])[SiH3],O,871

CC(CS)CCO

ion formed,atom,proton affinity (kJ/mol)
CC(CS)CC[OH2+],O,857
CC(C[SH2+])CCO,S,819

COC(=O)c1cccc(C(C)=O)n1

ion formed,atom,proton affinity (kJ/mol)
COC(=O)c1cccc(C(C)=O)[nH+]1,N,935
COC(=O)c1cccc(C(C)=[OH+])n1,O,870
COC(=[OH+])c1cccc(C(C)=O)n1,O,867

CC(C=O)c1ccc(C#N)cc1

ion formed,atom,proton affinity (kJ/mol)
CC(C=O)c1ccc(C#[NH+])cc1,N,819
CC(C=[OH+])c1ccc(C#N)cc1,O,786

C=CCCc1ccc(C#N)cc1

ion formed,atom,proton affinity (kJ/mol)
C=CCCc1ccc(C#[NH+])cc1,N,829